# Conformers (computed, gas phase, atoms numbered as in the SMILES, hydrogens last, ±0.004 eV)

## C[C@@H](CC[C@@H]1CCNC1)O[C@]1(Cl)CC[C@@H]2CCCS[C@]2(C(=O)O)C1

conformer: shape | relative energy (eV)
1: C1-C2-C3-C4 -177°; C2-C3-C4-C5 179°; C3-C4-C5-C6 54°; C1-C2-O10-C11 107°; C2-O10-C11-Cl12 -60°; O10 on C11 equatorial; Cl12 on C11 axial; C16 on C15 axial; S19 on C20 equatorial; C21 on C20 axial; C14 on C15 equatorial; C21 on C20 equatorial; C24 on C20 axial | 0.000
2: C1-C2-C3-C4 -177°; C2-C3-C4-C5 178°; C3-C4-C5-C6 179°; C1-C2-O10-C11 100°; C2-O10-C11-Cl12 65° | 0.023
3: C1-C2-C3-C4 -175°; C2-C3-C4-C5 -179°; C3-C4-C5-C6 -65°; C1-C2-O10-C11 76°; C2-O10-C11-Cl12 -84°; O10 on C11 equatorial; Cl12 on C11 axial; C16 on C15 axial; S19 on C20 equatorial; C21 on C20 axial; C14 on C15 equatorial; C21 on C20 equatorial; C24 on C20 axial | 0.056
4: C1-C2-C3-C4 -179°; C2-C3-C4-C5 177°; C3-C4-C5-C6 -66°; C1-C2-O10-C11 108°; C2-O10-C11-Cl12 -59° | 0.108
5: C1-C2-C3-C4 -71°; C2-C3-C4-C5 -176°; C3-C4-C5-C6 -179°; C1-C2-O10-C11 123°; C2-O10-C11-Cl12 56° | 0.169

## C[C@@H](CC[C@@H]1CCNC1)O[C@]1(Cl)CC[C@H]2CCCS[C@@]2(C(=O)O)C1

1: C1-C2-C3-C4 -67°; C2-C3-C4-C5 -175°; C3-C4-C5-C6 -63°; C1-C2-O10-C11 123°; C2-O10-C11-Cl12 -61°; O10 on C11 equatorial; Cl12 on C11 axial; C16 on C15 equatorial; S19 on C20 axial; C21 on C20 equatorial; C14 on C15 axial; C21 on C20 axial; C24 on C20 equatorial | 0.000
2: C1-C2-C3-C4 -175°; C2-C3-C4-C5 71°; C3-C4-C5-C6 -174°; C1-C2-O10-C11 105°; C2-O10-C11-Cl12 -66° | 0.150
3: C1-C2-C3-C4 -64°; C2-C3-C4-C5 -173°; C3-C4-C5-C6 -67°; C1-C2-O10-C11 115°; C2-O10-C11-Cl12 59° | 0.159
4: C1-C2-C3-C4 177°; C2-C3-C4-C5 56°; C3-C4-C5-C6 176°; C1-C2-O10-C11 68°; C2-O10-C11-Cl12 37° | 0.245

## F[C@@H]1CN1c1ccc(Cl)cc1

conformer: shape; relative energy (eV)
1: C3-N4-C5-C6 135°; 0.000
2: C3-N4-C5-C6 -135°; 0.103

## CCOCC#N

conformer: shape | relative energy (eV)
1: C1-C2-O3-C4 180°; C2-O3-C4-C5 67° | 0.000
2: C1-C2-O3-C4 -67°; C2-O3-C4-C5 -61° | 0.050
3: C1-C2-O3-C4 180°; C2-O3-C4-C5 -180° | 0.062
4: C1-C2-O3-C4 71°; C2-O3-C4-C5 -87° | 0.086
5: C1-C2-O3-C4 75°; C2-O3-C4-C5 176° | 0.117

## O=C(N[C@@H]1CCCOC1)N[C@@H](C[C@@H]1CCCOC1)c1nnn[nH]1

1: O1-C2-N3-C4 -11°; C2-N3-C4-C5 -78°; O1-C2-N10-C11 -7°; C2-N10-C11-C12 167°; N10-C11-C12-C13 -169°; hydrogen bond N23-H···O1 2.06 Å | 0.000
2: O1-C2-N3-C4 -6°; C2-N3-C4-C5 -156°; O1-C2-N10-C11 -7°; C2-N10-C11-C12 167°; N10-C11-C12-C13 -63°; hydrogen bond N23-H···O1 2.07 Å | 0.069
3: O1-C2-N3-C4 159°; C2-N3-C4-C5 -138°; O1-C2-N10-C11 -21°; C2-N10-C11-C12 -57°; N10-C11-C12-C13 -54°; hydrogen bond N23-H···O1 1.92 Å | 0.132
4: O1-C2-N3-C4 -4°; C2-N3-C4-C5 -157°; O1-C2-N10-C11 -10°; C2-N10-C11-C12 167°; N10-C11-C12-C13 -152°; hydrogen bond N23-H···O1 2.10 Å | 0.170
5: O1-C2-N3-C4 -179°; C2-N3-C4-C5 -159°; O1-C2-N10-C11 -18°; C2-N10-C11-C12 -54°; N10-C11-C12-C13 -73°; hydrogen bond N23-H···O1 1.93 Å | 0.196

## O=C(N[C@@H]1CCCOC1)N[C@@H](C[C@H]1CCCOC1)c1nnn[nH]1

1: O1-C2-N3-C4 -2°; C2-N3-C4-C5 -156°; O1-C2-N10-C11 -6°; C2-N10-C11-C12 167°; N10-C11-C12-C13 -171°; hydrogen bond N23-H···O1 2.05 Å | 0.000
2: O1-C2-N3-C4 -2°; C2-N3-C4-C5 -157°; O1-C2-N10-C11 -7°; C2-N10-C11-C12 167°; N10-C11-C12-C13 -172°; hydrogen bond N23-H···O1 2.06 Å | 0.072
3: O1-C2-N3-C4 -157°; C2-N3-C4-C5 48°; O1-C2-N10-C11 -2°; C2-N10-C11-C12 165°; N10-C11-C12-C13 -56°; hydrogen bond N23-H···O1 2.02 Å | 0.172
4: O1-C2-N3-C4 -12°; C2-N3-C4-C5 -77°; O1-C2-N10-C11 -10°; C2-N10-C11-C12 113°; N10-C11-C12-C13 -64° | 0.203
5: O1-C2-N3-C4 -13°; C2-N3-C4-C5 67°; O1-C2-N10-C11 -159°; C2-N10-C11-C12 -73°; N10-C11-C12-C13 -51°; N3 on C4 equatorial; C12 on C13 equatorial | 0.234